# Reaction enthalpies from bond strengths (calculated, isolated molecules, 298.15 K, bond dissociation enthalpies in kJ/mol, ±2 kJ/mol)

[N-]=[N+]=CC(=O)C[N+](=O)[O-] + O → [N-]=[N+]=CC(=O)O + C[N+](=O)[O-]: ΔH -37 kJ/mol
  broken: C-C in [N-]=[N+]=CC(=O)C[N+](=O)[O-] 335, O-H in O 496
  formed: C-O in [N-]=[N+]=CC(=O)O 445, C-H in C[N+](=O)[O-] 423